## Reaction energies (calculated, gas phase, 298.15 K, ±0.02 eV)

{"reaction": "CC(CO)ON=O + C (methane) -> CC (ethane) + O=NOCCO", "type": "exchange of groups with methane", "delta_h_ev": 0.305, "delta_g_ev": 0.261}
{"reaction": "CC(CO)ON=O + ClCl (chlorine) -> O=NOC(CO)CCl + Cl (hydrogen chloride)", "type": "chlorination of a saturated carbon", "delta_h_ev": -1.145, "delta_g_ev": -1.124}
{"reaction": "CC(C)(CO)CC#N + O (water) -> CC(C)(CO)CC(N)=O", "type": "addition of water to the C≡N bond", "delta_h_ev": -0.738, "delta_g_ev": -0.221}
{"reaction": "CC(C)(CO)CC#N + C (methane) -> CC(C)CO + CCC#N", "type": "exchange of groups with methane", "delta_h_ev": 0.302, "delta_g_ev": 0.189}
{"reaction": "Nc1ccc(O)s1 + ClCl (chlorine) -> Nc1sc(O)cc1Cl + Cl (hydrogen chloride)", "type": "chlorination of the aromatic ring", "delta_h_ev": -1.268, "delta_g_ev": -1.249}
{"reaction": "Nc1ccc(O)s1 + O[N+](=O)[O-] (nitric acid) -> Nc1cc([N+](=O)[O-])c(O)s1 + O (water)", "type": "nitration of the aromatic ring with nitric acid", "delta_h_ev": -1.611, "delta_g_ev": -1.505}
{"reaction": "C=COC(C)=O (vinyl acetate) + O (water) -> C=CO (vinyl alcohol) + CC(=O)O (acetic acid)", "type": "hydrolysis of the C(=O)-O bond", "delta_h_ev": -0.002, "delta_g_ev": -0.038}
{"reaction": "C=COC(C)=O (vinyl acetate) + C=CC=C (1,3-butadiene) -> CC(=O)OC1CC=CCC1", "type": "Diels-Alder reaction with 1,3-butadiene", "delta_h_ev": -1.809, "delta_g_ev": -1.167}